Reaction enthalpies from bond strengths (calculated, gas phase, 298.15 K, bond dissociation enthalpies in kJ/mol, machine-learned potential, ±3 kJ/mol)

C=CC(Cc1ccccc1)NC=CC(C)(C)C + hydrogen peroxide, OO → phenol, Oc1ccccc1 + C=CC(CO)NC=CC(C)(C)C: ΔH -223.8 kJ/mol
  broken: C-C in C=CC(Cc1ccccc1)NC=CC(C)(C)C 436.9, O-O in hydrogen peroxide, OO 209.5
  formed: C-O in phenol, Oc1ccccc1 465.9, C-O in C=CC(CO)NC=CC(C)(C)C 404.3